Bond dissociation enthalpies of CC(=O)Oc1cccnc1O, calculated (isolated molecules, 298.15 K, from a machine-learned potential, ±0.5 kcal/mol):

{"bond": "C-C", "radicals_formed": "[CH3] + O=[C]Oc1cccnc1O", "bond_dissociation_enthalpy_kcal_per_mol": 94.8}
{"bond": "C-O", "radicals_formed": "C[C]=O + [O]c1cccnc1O", "bond_dissociation_enthalpy_kcal_per_mol": 71.1}
{"bond": "C-O", "radicals_formed": "CC([O])=O + Oc1[c]cccn1", "bond_dissociation_enthalpy_kcal_per_mol": 100.1}
{"bond": "C-O", "radicals_formed": "CC(=O)Oc1[c]nccc1 + [OH]", "bond_dissociation_enthalpy_kcal_per_mol": 114.7}
{"bond": "C-H", "radicals_formed": "[CH2]C(=O)Oc1cccnc1O + [H]", "bond_dissociation_enthalpy_kcal_per_mol": 98.7}
{"bond": "C-H", "radicals_formed": "CC(=O)Oc1[c]ccnc1O + [H]", "bond_dissociation_enthalpy_kcal_per_mol": 114.7}
{"bond": "C-H", "radicals_formed": "CC(=O)Oc1c[c]cnc1O + [H]", "bond_dissociation_enthalpy_kcal_per_mol": 114.7}
{"bond": "C-H", "radicals_formed": "CC(=O)Oc1cc[c]nc1O + [H]", "bond_dissociation_enthalpy_kcal_per_mol": 109.4}
{"bond": "O-H", "radicals_formed": "CC(=O)Oc1cccnc1[O] + [H]", "bond_dissociation_enthalpy_kcal_per_mol": 94.3}